# Calculated bond dissociation enthalpies (gas phase, 298.15 K, ±0.02 eV)

## CCC1CNCN1

bond	radicals formed	bond dissociation enthalpy (eV)
C-C	ethyl radical, [CH2]C + [CH]1CNCN1	3.600
C-C	methyl radical, [CH3] + [CH2]C1CNCN1	3.923
C-H	CCC1CN[CH]N1 + hydrogen atom, [H]	3.944
N-H	CCC1C[N]CN1 + hydrogen atom, [H]	3.990
C-H	CC[C]1CNCN1 + hydrogen atom, [H]	3.994
N-H	CCC1CNC[N]1 + hydrogen atom, [H]	4.001
C-H	CCC1[CH]NCN1 + hydrogen atom, [H]	4.007
C-H	C[CH]C1CNCN1 + hydrogen atom, [H]	4.315
C-H	[CH2]CC1CNCN1 + hydrogen atom, [H]	4.397

## NCCOC(=O)NCS

bond	radicals formed	bond dissociation enthalpy (eV)
C-S	[CH2]NC(=O)OCCN + sulfanyl radical, [SH]	3.017
C-C	[CH2]N + [CH2]OC(=O)NCS	3.599
C-N	amino radical, [NH2] + [CH2]COC(=O)NCS	3.774
S-H	NCCOC(=O)NC[S] + hydrogen atom, [H]	3.828
C-N	[NH]C(=O)OCCN + [CH2]S	3.936
C-H	N[CH]COC(=O)NCS + hydrogen atom, [H]	3.966
C-O	[CH2]CN + [O]C(=O)NCS	3.974
C-H	NCCOC(=O)N[CH]S + hydrogen atom, [H]	4.016
C-H	NC[CH]OC(=O)NCS + hydrogen atom, [H]	4.263
C-O	NCC[O] + O=[C]NCS	4.356
N-H	[NH]CCOC(=O)NCS + hydrogen atom, [H]	4.391
C-N	NCCO[C]=O + [NH]CS	4.395
N-H	NCCOC(=O)[N]CS + hydrogen atom, [H]	4.670